Computed vibrations of C[S@](=O)NC(=O)Nc1ccc(F)cc1, C8H9FN2O2S (isolated molecules, harmonic)

Frequencies (harmonic, cm-1): 22, 32, 65, 83, 96, 173, 184, 219, 255, 318, 341, 379, 398, 416, 423, 448, 492, 514, 526, 571, 642, 664, 715, 717, 765, 816, 820, 854, 862, 890, 946, 964, 974, 980, 1028, 1034, 1122, 1172, 1180, 1254, 1265, 1279, 1322, 1339, 1342, 1366, 1443, 1456, 1473, 1554, 1585, 1656, 1667, 1786, 3050, 3156, 3174, 3177, 3215, 3220, 3257, 3530, 3606
Zero-point energy: 4.604 eV
Entropy at 298.15 K (vibrations below 60 cm^-1 counted as 60): 486.9 J/(mol K)
Rotational constants (GHz): 1.808, 0.244, 0.224